Geometry and vibrations (calculated, isolated molecules, Å, at the energy minimum)

NC(=O)[C@H]1C[C@H]2CCC[C@@H]2c2cc(C(F)(F)F)nnc21, C13H14F3N3O:

34
NC(=O)[C@H]1C[C@H]2CCC[C@@H]2c2cc(C(F)(F)F)nnc21
N -0.4970 3.9582 0.5666
C -0.7278 3.0755 -0.4354
O -0.6563 3.3670 -1.6128
C -1.1492 1.6670 0.0397
C -1.7158 0.8562 -1.1360
C -1.4205 -0.6218 -1.0036
C -1.7977 -1.5238 -2.1719
C -0.9005 -2.7720 -1.9997
C 0.2380 -2.3581 -1.0312
C 0.0858 -0.8434 -0.9057
C 0.6099 -0.1827 0.3258
C 1.6342 -0.6843 1.1037
C 1.9594 0.0158 2.2585
C 3.0562 -0.4464 3.1885
F 3.6893 -1.5124 2.6827
F 3.9650 0.5039 3.3874
F 2.5686 -0.7989 4.3771
N 1.3350 1.1128 2.6640
N 0.3485 1.5941 1.9228
C -0.0047 0.9967 0.7807
H -0.3043 3.5921 1.4863
H -0.0915 4.8381 0.3009
H -1.9233 1.8263 0.7933
H -1.2644 1.2295 -2.0564
H -2.7865 1.0454 -1.2117
H -1.8725 -1.0197 -0.0855
H -1.5587 -1.0094 -3.1052
H -2.8581 -1.7685 -2.1952
H -0.5055 -3.1049 -2.9572
H -1.4658 -3.6036 -1.5834
H 1.2207 -2.6597 -1.3900
H 0.0905 -2.8188 -0.0525
H 0.5387 -0.3612 -1.7811
H 2.1602 -1.5889 0.8365

Harmonic vibrations (cm^-1): 17, 24, 44, 62, 65, 111, 118, 146, 176, 216, 259, 276, 291, 319, 342, 384, 404, 421, 452, 457, 508, 528, 551, 557, 577, 605, 614, 627, 661, 668, 692, 735, 769, 776, 789, 827, 861, 895, 910, 922, 943, 968, 981, 1013, 1026, 1061, 1088, 1105, 1114, 1140, 1150, 1167, 1177, 1194, 1202, 1215, 1225, 1240, 1246, 1250, 1275, 1282, 1300, 1312, 1317, 1330, 1336, 1345, 1359, 1381, 1385, 1403, 1438, 1460, 1494, 1502, 1509, 1522, 1583, 1633, 1638, 1768, 2984, 3002, 3044, 3044, 3053, 3055, 3071, 3096, 3102, 3106, 3122, 3215, 3539, 3690
Zero-point energy: 167.1 kcal/mol
Entropy at 298.15 K (vibrations below 60 cm^-1 counted as 60): 554.3 J/(mol K)
Rotational constants (GHz): 0.467, 0.241, 0.171

NC(=O)[C@H]1C[C@@H]2CCC[C@H]2c2cc(C(F)(F)F)nnc21, C13H14F3N3O:

34
NC(=O)[C@H]1C[C@@H]2CCC[C@H]2c2cc(C(F)(F)F)nnc21
N 0.6289 2.2570 2.9654
C 1.3759 1.5651 2.0747
O 2.3439 0.8987 2.3869
C 0.9434 1.7366 0.6016
C 1.9677 1.0791 -0.3264
C 1.6921 -0.4070 -0.4181
C 2.6025 -1.2822 -1.2681
C 1.7492 -2.5447 -1.5536
C 0.2850 -2.1680 -1.2051
C 0.3386 -0.6483 -1.0686
C -0.7580 0.0610 -0.3428
C -2.0826 -0.3286 -0.3866
C -3.0046 0.4606 0.2876
C -4.4776 0.1257 0.3069
F -5.2063 1.0944 -0.2426
F -4.9196 -0.0620 1.5483
F -4.7171 -0.9983 -0.3803
N -2.6919 1.5625 0.9563
N -1.4221 1.9331 1.0126
C -0.4702 1.2173 0.4049
H 0.8068 2.0890 3.9393
H -0.2676 2.6164 2.6766
H 0.9052 2.8133 0.4254
H 1.8946 1.5219 -1.3237
H 2.9650 1.2758 0.0619
H 1.6617 -0.8146 0.5983
H 2.8354 -0.7626 -2.2006
H 3.5448 -1.5136 -0.7759
H 1.8377 -2.8480 -2.5951
H 2.0799 -3.3863 -0.9483
H -0.4232 -2.5103 -1.9581
H -0.0085 -2.6068 -0.2499
H 0.3872 -0.2157 -2.0777
H -2.3962 -1.2104 -0.9255

Harmonic vibrations (cm^-1): 18, 44, 60, 74, 77, 109, 124, 148, 165, 231, 256, 279, 297, 335, 354, 383, 402, 425, 443, 464, 480, 503, 536, 552, 582, 598, 623, 645, 663, 689, 706, 735, 769, 787, 795, 799, 853, 881, 913, 927, 942, 967, 979, 1013, 1024, 1040, 1086, 1100, 1122, 1132, 1153, 1169, 1171, 1193, 1204, 1216, 1225, 1234, 1243, 1261, 1278, 1283, 1286, 1309, 1316, 1330, 1340, 1352, 1359, 1378, 1387, 1410, 1438, 1461, 1483, 1494, 1503, 1522, 1580, 1630, 1637, 1764, 2975, 3020, 3033, 3042, 3048, 3064, 3072, 3096, 3108, 3114, 3124, 3215, 3542, 3697
Zero-point energy: 167.1 kcal/mol
Entropy at 298.15 K (vibrations below 60 cm^-1 counted as 60): 550.6 J/(mol K)
Rotational constants (GHz): 0.520, 0.231, 0.175

NC(=O)[C@H]1C[C@H]2CCC[C@H]2c2ccncc2N1, C13H17N3O:

34
NC(=O)[C@H]1C[C@H]2CCC[C@H]2c2ccncc2N1
N 3.0002 -1.4576 -2.2989
C 2.8379 -1.0880 -1.0034
O 3.6762 -1.3208 -0.1537
C 1.5390 -0.3460 -0.6845
C 0.2973 -1.1129 -1.1261
C -0.9755 -0.2706 -1.1487
C -2.1859 -1.1917 -1.3445
C -2.4850 -1.7465 0.0671
C -1.8169 -0.7622 1.0533
C -1.3621 0.4164 0.1726
C -0.4278 1.3639 0.8734
C -0.9313 2.5681 1.3655
C -0.1483 3.3940 2.1574
N 1.1110 3.0986 2.4912
C 1.6095 1.9692 1.9979
C 0.9052 1.0723 1.1867
N 1.5268 -0.0986 0.7447
H 3.8913 -1.8356 -2.5634
H 2.3789 -1.1394 -3.0167
H 1.5825 0.6022 -1.2439
H 0.4341 -1.5169 -2.1318
H 0.1854 -1.9678 -0.4558
H -0.8902 0.4686 -1.9495
H -3.0331 -0.6083 -1.7070
H -1.9952 -1.9795 -2.0732
H -3.5574 -1.8201 0.2369
H -2.0766 -2.7487 0.1870
H -2.4900 -0.4277 1.8405
H -0.9477 -1.2108 1.5336
H -2.2565 1.0002 -0.0679
H -1.9543 2.8479 1.1487
H -0.5438 4.3234 2.5450
H 2.6380 1.7402 2.2577
H 2.4645 -0.2152 1.1097

Harmonic vibrations (cm^-1): 48, 67, 79, 97, 132, 140, 206, 222, 247, 253, 300, 327, 344, 365, 386, 423, 503, 523, 546, 583, 599, 621, 647, 660, 675, 724, 766, 780, 784, 799, 841, 862, 888, 903, 913, 929, 953, 964, 975, 983, 1020, 1039, 1047, 1059, 1091, 1098, 1137, 1172, 1181, 1206, 1211, 1228, 1233, 1253, 1266, 1276, 1286, 1292, 1300, 1323, 1327, 1337, 1342, 1354, 1375, 1396, 1403, 1420, 1439, 1478, 1496, 1504, 1515, 1523, 1534, 1615, 1630, 1641, 1764, 2941, 3013, 3036, 3036, 3051, 3061, 3070, 3086, 3090, 3104, 3122, 3144, 3169, 3187, 3517, 3609, 3746
Zero-point energy: 182.8 kcal/mol
Entropy at 298.15 K (vibrations below 60 cm^-1 counted as 60): 498.4 J/(mol K)
Rotational constants (GHz): 0.572, 0.449, 0.280

NC(=O)[C@H]1C[C@H]2CCC[C@@H]2c2ccncc2N1, C13H17N3O:

34
NC(=O)[C@H]1C[C@H]2CCC[C@@H]2c2ccncc2N1
N -3.7015 -0.5687 -1.8808
C -3.0150 -1.2360 -0.9213
O -3.5065 -2.1619 -0.3037
C -1.5726 -0.7815 -0.6836
C -1.4222 0.7328 -0.5695
C 0.0287 1.1823 -0.4926
C 0.1672 2.7231 -0.4250
C 1.1723 3.0181 0.7042
C 1.9068 1.6965 0.9100
C 0.7963 0.6644 0.7407
C 1.2251 -0.7724 0.6636
C 2.5537 -1.1766 0.7488
C 2.8698 -2.5299 0.7706
N 1.9541 -3.4985 0.7198
C 0.6823 -3.1148 0.6171
C 0.2606 -1.7849 0.5765
N -1.1065 -1.4692 0.5106
H -3.2706 0.1263 -2.4569
H -4.6038 -0.9247 -2.1372
H -1.0085 -1.1150 -1.5697
H -1.9598 1.0695 0.3207
H -1.8816 1.2243 -1.4311
H 0.5511 0.8133 -1.3817
H -0.7977 3.1922 -0.2296
H 0.5221 3.1124 -1.3785
H 0.6405 3.2819 1.6193
H 1.8408 3.8434 0.4669
H 2.4128 1.6277 1.8723
H 2.6558 1.5618 0.1247
H 0.1151 0.7447 1.5980
H 3.3470 -0.4473 0.8280
H 3.9015 -2.8489 0.8409
H -0.0598 -3.9050 0.5707
H -1.6977 -2.2795 0.6577

Harmonic vibrations (cm^-1): 40, 49, 80, 100, 130, 150, 191, 202, 239, 268, 288, 323, 343, 376, 399, 429, 490, 520, 529, 561, 586, 600, 626, 645, 670, 712, 748, 790, 797, 838, 854, 860, 879, 904, 927, 937, 953, 971, 978, 995, 1027, 1034, 1077, 1088, 1101, 1106, 1140, 1160, 1179, 1190, 1207, 1227, 1248, 1252, 1264, 1283, 1306, 1307, 1315, 1319, 1328, 1330, 1347, 1358, 1366, 1392, 1396, 1400, 1436, 1470, 1496, 1499, 1510, 1519, 1537, 1611, 1628, 1642, 1761, 2939, 2990, 3011, 3024, 3031, 3047, 3056, 3075, 3091, 3099, 3113, 3148, 3174, 3203, 3508, 3615, 3756
Zero-point energy: 182.6 kcal/mol
Entropy at 298.15 K (vibrations below 60 cm^-1 counted as 60): 500.7 J/(mol K)
Rotational constants (GHz): 0.562, 0.442, 0.261

NC(=O)[C@H]1C[C@H]2CCCCN[C@@H]2C1, C10H18N2O:

31
NC(=O)[C@H]1C[C@H]2CCCCN[C@@H]2C1
N 1.9801 1.9868 3.2889
C 1.2800 2.0156 2.1204
O 0.3851 2.8161 1.9271
C 1.6779 0.9549 1.1146
C 0.9294 -0.3717 1.4398
C 0.3823 -0.8564 0.0991
C -0.7425 -1.8698 0.2145
C -1.4542 -2.1725 -1.1045
C -2.2801 -0.9872 -1.6103
C -1.5309 0.0251 -2.4764
N -0.1545 0.2567 -2.0444
C 0.0363 0.4517 -0.6159
C 1.2525 1.3211 -0.3163
H 2.6334 1.2530 3.4825
H 1.6564 2.5609 4.0456
H 2.7564 0.8041 1.1724
H 1.5714 -1.1048 1.9266
H 0.0947 -0.1673 2.1151
H 1.1957 -1.2990 -0.4867
H -1.4852 -1.4970 0.9287
H -0.3439 -2.7954 0.6374
H -0.7295 -2.4789 -1.8621
H -2.1232 -3.0195 -0.9430
H -3.1250 -1.3465 -2.2000
H -2.7138 -0.4790 -0.7459
H -2.1213 0.9509 -2.4932
H -1.4841 -0.3451 -3.5024
H 0.2152 1.0516 -2.5474
H -0.8420 0.9069 -0.1340
H 2.0445 1.0513 -1.0184
H 1.0389 2.3836 -0.4120

Harmonic vibrations (cm^-1): 25, 29, 93, 143, 170, 202, 212, 261, 290, 310, 329, 340, 401, 428, 500, 527, 563, 575, 604, 660, 747, 750, 783, 811, 824, 846, 909, 941, 946, 969, 982, 1026, 1045, 1060, 1072, 1092, 1104, 1113, 1139, 1161, 1178, 1185, 1209, 1230, 1264, 1272, 1282, 1289, 1301, 1312, 1322, 1335, 1343, 1365, 1375, 1389, 1400, 1406, 1421, 1427, 1484, 1486, 1491, 1497, 1502, 1505, 1522, 1628, 1764, 2960, 2965, 3003, 3014, 3032, 3033, 3036, 3042, 3049, 3057, 3062, 3079, 3080, 3098, 3119, 3534, 3606, 3745
Zero-point energy: 175.4 kcal/mol
Entropy at 298.15 K (vibrations below 60 cm^-1 counted as 60): 458.5 J/(mol K)
Rotational constants (GHz): 1.665, 0.466, 0.418

NC(=O)[C@H]1C[C@H]2CCN[C@@H]21, C7H12N2O:

22
NC(=O)[C@H]1C[C@H]2CCN[C@@H]21
N 2.0612 0.5346 2.7538
C 1.7491 -0.2435 1.6816
O 2.0556 -1.4201 1.6226
C 0.9924 0.4434 0.5776
C 1.3985 0.1055 -0.8998
C -0.1126 0.2556 -1.2191
C -1.2449 -0.4221 -1.9627
C -2.3905 -0.1177 -0.9357
N -1.7596 0.1716 0.4090
C -0.3763 -0.1879 0.1855
H 1.6957 1.4625 2.8423
H 2.4674 0.0914 3.5575
H 0.9106 1.5205 0.7220
H 2.0947 0.7786 -1.3914
H 1.7539 -0.9215 -0.9496
H -0.3053 1.3331 -1.2398
H -1.4827 -0.0181 -2.9445
H -1.0755 -1.4949 -2.0533
H -2.9510 0.7607 -1.2520
H -3.0875 -0.9526 -0.8663
H -2.1927 -0.4091 1.1135
H -0.2005 -1.2700 0.2490

Harmonic vibrations (cm^-1): 28, 104, 139, 152, 231, 291, 324, 366, 419, 496, 572, 603, 637, 639, 739, 800, 836, 846, 891, 910, 944, 981, 998, 1010, 1057, 1074, 1112, 1116, 1136, 1172, 1196, 1202, 1227, 1235, 1264, 1282, 1294, 1316, 1348, 1403, 1428, 1434, 1459, 1500, 1504, 1523, 1628, 1760, 2980, 3020, 3051, 3063, 3084, 3085, 3093, 3123, 3154, 3538, 3606, 3748
Zero-point energy: 120.3 kcal/mol
Entropy at 298.15 K (vibrations below 60 cm^-1 counted as 60): 397.0 J/(mol K)
Rotational constants (GHz): 2.953, 0.827, 0.750